Computed bond dissociation enthalpy by substituent (isolated molecules, 298.15 K, ±0.6 kcal/mol):

substituent      molecule                      product                               bond dissociation enthalpy (kcal/mol)
dimethylamino    CN(C)c1cc2ccc(S)cc2o1         CN(C)c1cc2[c]cc(S)cc2o1 + [H]         113.2
aminomethyl      NCc1cc2ccc(S)cc2o1            NCc1cc2[c]cc(S)cc2o1 + [H]            113.3
cyclopropyl      Sc1ccc2cc(C3CC3)oc2c1         Sc1c[c]c2cc(C3CC3)oc2c1 + [H]         113.4
vinyl            C=Cc1cc2ccc(S)cc2o1           C=Cc1cc2[c]cc(S)cc2o1 + [H]           113.4
hydroxymethyl    OCc1cc2ccc(S)cc2o1            OCc1cc2[c]cc(S)cc2o1 + [H]            113.4
benzyl           Sc1ccc2cc(Cc3ccccc3)oc2c1     Sc1c[c]c2cc(Cc3ccccc3)oc2c1 + [H]     113.4
acetamido        CC(=O)Nc1cc2ccc(S)cc2o1       CC(=O)Nc1cc2[c]cc(S)cc2o1 + [H]       113.5
ethynyl          C#Cc1cc2ccc(S)cc2o1           C#Cc1cc2[c]cc(S)cc2o1 + [H]           113.6
formyl           O=Cc1cc2ccc(S)cc2o1           O=Cc1cc2[c]cc(S)cc2o1 + [H]           113.8
trifluoromethyl  FC(F)(F)c1cc2ccc(S)cc2o1      FC(F)(F)c1cc2[c]cc(S)cc2o1 + [H]      113.9
methylsulfonyl   CS(=O)(=O)c1cc2ccc(S)cc2o1    CS(=O)(=O)c1cc2[c]cc(S)cc2o1 + [H]    114.0
nitro            O=[N+]([O-])c1cc2ccc(S)cc2o1  O=[N+]([O-])c1cc2[c]cc(S)cc2o1 + [H]  114.2